**Bond strengths, calculated (gas phase, 298.15 K, some bonds left out, ±2 kJ/mol)**

**CSCOC(=O)CCc1ccccc1**

bond	radicals formed	bond dissociation enthalpy (kJ/mol)
C-H	CSCOC(=O)CCc1[c]cccc1 + hydrogen atom, [H]	474
C-H	CSCOC(=O)CCc1cc[c]cc1 + hydrogen atom, [H]	472
C-H	CSCOC(=O)CCc1c[c]ccc1 + hydrogen atom, [H]	472
C-C	[CH2]CC(=O)OCSC + phenyl radical, [c]1ccccc1	438
C-O	CSC[O] + O=[C]CCc1ccccc1	413
C-H	CSCOC(=O)[CH]Cc1ccccc1 + hydrogen atom, [H]	404
C-C	CSCO[C]=O + [CH2]Cc1ccccc1	401
C-H	[CH2]SCOC(=O)CCc1ccccc1 + hydrogen atom, [H]	400
C-H	CS[CH]OC(=O)CCc1ccccc1 + hydrogen atom, [H]	400
C-H	CSCOC(=O)C[CH]c1ccccc1 + hydrogen atom, [H]	374
C-O	[CH2]SC + [O]C(=O)CCc1ccccc1	346
C-C	[CH2]C(=O)OCSC + benzyl radical, [CH2]c1ccccc1	318
C-S	methyl radical, [CH3] + O=C(CCc1ccccc1)OC[S]	314
C-S	C[S] + [CH2]OC(=O)CCc1ccccc1	308

**CSCOC(=O)CN**

bond	radicals formed	bond dissociation enthalpy (kJ/mol)
N-H	CSCOC(=O)C[NH] + hydrogen atom, [H]	421
C-O	CSC[O] + NC[C]=O	404
C-H	[CH2]SCOC(=O)CN + hydrogen atom, [H]	401
C-H	CS[CH]OC(=O)CN + hydrogen atom, [H]	396
C-C	CSCO[C]=O + [CH2]N	362
C-N	[CH2]C(=O)OCSC + amino radical, [NH2]	345
C-H	CSCOC(=O)[CH]N + hydrogen atom, [H]	340
C-S	methyl radical, [CH3] + NCC(=O)OC[S]	308
C-S	C[S] + [CH2]OC(=O)CN	301